## Bond dissociation enthalpies, calculated (gas phase, 298.15 K, ±2 kJ/mol)

### C=CC1COC(SC)C1

| bond | radicals formed | bond dissociation enthalpy (kJ/mol) |
| --- | --- | --- |
| C-C | vinyl radical ([CH]=C) + CSC1C[CH]CO1 | 414 |
| C-S | C=CC1C[CH]OC1 + C[S] | 295 |
| C-S | C=CC1COC([S])C1 + methyl radical ([CH3]) | 315 |
| C-H | [CH]=CC1COC(SC)C1 + hydrogen atom ([H]) | 466 |
| C-H | C=[C]C1COC(SC)C1 + hydrogen atom ([H]) | 455 |
| C-H | C=C[C]1COC(SC)C1 + hydrogen atom ([H]) | 349 |
| C-H | C=CC1[CH]OC(SC)C1 + hydrogen atom ([H]) | 396 |
| C-H | C=CC1CO[C](SC)C1 + hydrogen atom ([H]) | 384 |
| C-H | [CH2]SC1CC(C=C)CO1 + hydrogen atom ([H]) | 396 |
| C-H | C=CC1[CH]C(SC)OC1 + hydrogen atom ([H]) | 409 |

### C1CCC2OCCC3CCSCC32CC1

| bond | radicals formed | bond dissociation enthalpy (kJ/mol) |
| --- | --- | --- |
| C-H | [CH]1CCC2OCCC3CCSCC32CC1 + hydrogen atom ([H]) | 401 |
| C-H | [CH]1CCCC23CSCCC2CCOC3C1 + hydrogen atom ([H]) | 401 |
| C-H | [CH]1CCCCC23CSCCC2CCOC13 + hydrogen atom ([H]) | 402 |
| C-H | C1CC[C]2OCCC3CCSCC23CC1 + hydrogen atom ([H]) | 383 |
| C-H | [CH]1CC2CCSCC23CCCCCC3O1 + hydrogen atom ([H]) | 400 |
| C-H | [CH]1COC2CCCCCC23CSCCC13 + hydrogen atom ([H]) | 417 |
| C-H | C1CCC2OCC[C]3CCSCC32CC1 + hydrogen atom ([H]) | 403 |
| C-H | [CH]1CSCC23CCCCCC2OCCC13 + hydrogen atom ([H]) | 409 |
| C-H | [CH]1CC2CCOC3CCCCCC23CS1 + hydrogen atom ([H]) | 387 |
| C-H | [CH]1SCCC2CCOC3CCCCCC123 + hydrogen atom ([H]) | 392 |
| C-H | [CH]1CCCCC2OCCC3CCSCC132 + hydrogen atom ([H]) | 399 |
| C-H | [CH]1CCCC2OCCC3CCSCC32C1 + hydrogen atom ([H]) | 404 |

### COP(=O)(OC)OCC(=O)CS

| bond | radicals formed | bond dissociation enthalpy (kJ/mol) |
| --- | --- | --- |
| C-O | methyl radical ([CH3]) + COP([O])(=O)OCC(=O)CS | 386 |
| O-P | methoxy radical (C[O]) + CO[P](=O)OCC(=O)CS | 472 |
| O-P | CO[P](=O)OC + [O]CC(=O)CS | 469 |
| C-O | COP([O])(=O)OC + [CH2]C(=O)CS | 353 |
| C-C | [CH2]OP(=O)(OC)OC + O=[C]CS | 347 |
| C-C | COP(=O)(OC)OC[C]=O + [CH2]S | 326 |
| C-S | [CH2]C(=O)COP(=O)(OC)OC + sulfanyl radical ([SH]) | 287 |
| C-H | [CH2]OP(=O)(OC)OCC(=O)CS + hydrogen atom ([H]) | 420 |
| C-H | COP(=O)(OC)O[CH]C(=O)CS + hydrogen atom ([H]) | 377 |
| C-H | COP(=O)(OC)OCC(=O)[CH]S + hydrogen atom ([H]) | 343 |
| S-H | COP(=O)(OC)OCC(=O)C[S] + hydrogen atom ([H]) | 365 |